Computed deprotonation enthalpies of NCC=CCCN (gas phase, 298.15 K, ±0.4 kcal/mol)

ion formed: atom | deprotonation enthalpy (kcal/mol)
[NH-]CC=CCCN: N | 390.8
[NH-]CCC=CCN: N | 393.5